Effects of one substituent (computed, isolated molecules, 298.15 K, ±2 kJ/mol):

**Hydrogenation of the C=C bond with [H][H]**

H: ClCC1=CCC1, ClCC1CCC1, -133
ethyl: CCC1C=C(CCl)C1, CCC1CC(CCl)C1, -135
4-cyanophenyl: N#Cc1ccc(C2C=C(CCl)C2)cc1, N#Cc1ccc(C2CC(CCl)C2)cc1, -135
aminomethyl: NCC1C=C(CCl)C1, NCC1CC(CCl)C1, -135
dihydroxyboryl: OB(O)C1C=C(CCl)C1, OB(O)C1CC(CCl)C1, -130
mercapto: SC1C=C(CCl)C1, SC1CC(CCl)C1, -136
formyl: O=CC1C=C(CCl)C1, O=CC1CC(CCl)C1, -136

**Hydrolysis of the C(=O)-N bond with O**

substituent: molecule, product, reaction enthalpy (kJ/mol)
isopropyl: C#CCOC(=O)NCC(C)C, C#CCOC(=O)O + CC(C)CN, 43
acetoxy: C#CCOC(=O)NCOC(C)=O, C#CCOC(=O)O + CC(=O)OCN, 34
hydroxymethyl: C#CCOC(=O)NCCO, C#CCOC(=O)O + NCCO, 36
hydroxy: C#CCOC(=O)NCO, C#CCOC(=O)O + NCO, 37
methylthio: C#CCOC(=O)NCSC, C#CCOC(=O)O + CSCN, 36
nitro: C#CCOC(=O)NC[N+](=O)[O-], C#CCOC(=O)O + NC[N+](=O)[O-], 29
methylsulfonyl: C#CCOC(=O)NCS(C)(=O)=O, C#CCOC(=O)O + CS(=O)(=O)CN, 35
vinyl: C#CCOC(=O)NCC=C, C#CCOC(=O)O + C=CCN, 37
fluoro: C#CCOC(=O)NCF, C#CCOC(=O)O + NCF, 20
aminomethyl: C#CCOC(=O)NCCN, C#CCOC(=O)O + NCCN, 40
H: C#CCOC(=O)NC, C#CCOC(=O)O + CN, 39
methyl: C#CCOC(=O)NCC, C#CCOC(=O)O + CCN, 41
benzyl: C#CCOC(=O)NCCc1ccccc1, C#CCOC(=O)O + NCCc1ccccc1, 42
methoxycarbonyl: C#CCOC(=O)NCC(=O)OC, C#CCOC(=O)O + COC(=O)CN, 35
cyano: C#CCOC(=O)NCC#N, C#CCOC(=O)O + N#CCN, 24
methoxy: C#CCOC(=O)NCOC, C#CCOC(=O)O + COCN, 32
ethyl: C#CCOC(=O)NCCC, C#CCOC(=O)O + CCCN, 41
chloro: C#CCOC(=O)NCCl, C#CCOC(=O)O + NCCl, 20
formyl: C#CCOC(=O)NCC=O, C#CCOC(=O)O + NCC=O, 36
phenyl: C#CCOC(=O)NCc1ccccc1, C#CCOC(=O)O + NCc1ccccc1, 40
bromo: C#CCOC(=O)NCBr, C#CCOC(=O)O + NCBr, 20
cyclopropyl: C#CCOC(=O)NCC1CC1, C#CCOC(=O)O + NCC1CC1, 40
amino: C#CCOC(=O)NCN, C#CCOC(=O)O + NCN, 40
ethynyl: C#CCNC(=O)OCC#C, C#CCN + C#CCOC(=O)O, 30
dimethylamino: C#CCOC(=O)NCN(C)C, C#CCOC(=O)O + CN(C)CN, 39
trifluoromethyl: C#CCOC(=O)NCC(F)(F)F, C#CCOC(=O)O + NCC(F)(F)F, 26
tert-butyl: C#CCOC(=O)NCC(C)(C)C, C#CCOC(=O)O + CC(C)(C)CN, 44
carboxy: C#CCOC(=O)NCC(=O)O, C#CCOC(=O)O + NCC(=O)O, 33
acetyl: C#CCOC(=O)NCC(C)=O, C#CCOC(=O)O + CC(=O)CN, 39
mercapto: C#CCOC(=O)NCS, C#CCOC(=O)O + NCS, 34

**Proton affinity**

substituent: molecule, product, proton affinity (kJ/mol)
amino: Nc1cccc(C(=O)OCC(=O)O)c1, Nc1cccc(C(=[OH+])OCC(=O)O)c1, 869
acetoxy: CC(=O)Oc1cccc(C(=O)OCC(=O)O)c1, CC(=O)Oc1cccc(C(=[OH+])OCC(=O)O)c1, 861
methyl: Cc1cccc(C(=O)OCC(=O)O)c1, Cc1cccc(C(=[OH+])OCC(=O)O)c1, 865
methylsulfonyl: CS(=O)(=O)c1cccc(C(=O)OCC(=O)O)c1, CS(=O)(=O)c1cccc(C(=[OH+])OCC(=O)O)c1, 821
H: O=C(O)COC(=O)c1ccccc1, O=C(O)COC(=[OH+])c1ccccc1, 858
methoxy: COc1cccc(C(=O)OCC(=O)O)c1, COc1cccc(C(=[OH+])OCC(=O)O)c1, 863
acetamido: CC(=O)Nc1cccc(C(=O)OCC(=O)O)c1, CC(=O)Nc1cccc(C(=[OH+])OCC(=O)O)c1, 864
ethyl: CCc1cccc(C(=O)OCC(=O)O)c1, CCc1cccc(C(=[OH+])OCC(=O)O)c1, 866
isopropyl: CC(C)c1cccc(C(=O)OCC(=O)O)c1, CC(C)c1cccc(C(=[OH+])OCC(=O)O)c1, 866
nitro: O=C(O)COC(=O)c1cccc([N+](=O)[O-])c1, O=C(O)COC(=[OH+])c1cccc([N+](=O)[O-])c1, 827
methoxycarbonyl: COC(=O)c1cccc(C(=O)OCC(=O)O)c1, COC(=O)c1cccc(C(=[OH+])OCC(=O)O)c1, 842
carbamoyl: NC(=O)c1cccc(C(=O)OCC(=O)O)c1, NC(=O)c1cccc(C(=[OH+])OCC(=O)O)c1, 850
mercapto: O=C(O)COC(=O)c1cccc(S)c1, O=C(O)COC(=[OH+])c1cccc(S)c1, 854
carboxy: O=C(O)COC(=O)c1cccc(C(=O)O)c1, O=C(O)COC(=[OH+])c1cccc(C(=O)O)c1, 849
fluoro: O=C(O)COC(=O)c1cccc(F)c1, O=C(O)COC(=[OH+])c1cccc(F)c1, 828
trifluoromethyl: O=C(O)COC(=O)c1cccc(C(F)(F)F)c1, O=C(O)COC(=[OH+])c1cccc(C(F)(F)F)c1, 837
chloro: O=C(O)COC(=O)c1cccc(Cl)c1, O=C(O)COC(=[OH+])c1cccc(Cl)c1, 845
cyclopropyl: O=C(O)COC(=O)c1cccc(C2CC2)c1, O=C(O)COC(=[OH+])c1cccc(C2CC2)c1, 866
hydroxymethyl: O=C(O)COC(=O)c1cccc(CO)c1, O=C(O)COC(=[OH+])c1cccc(CO)c1, 869
bromo: O=C(O)COC(=O)c1cccc(Br)c1, O=C(O)COC(=[OH+])c1cccc(Br)c1, 846
hydroxy: O=C(O)COC(=O)c1cccc(O)c1, O=C(O)COC(=[OH+])c1cccc(O)c1, 858
vinyl: C=Cc1cccc(C(=O)OCC(=O)O)c1, C=Cc1cccc(C(=[OH+])OCC(=O)O)c1, 847
aminomethyl: NCc1cccc(C(=O)OCC(=O)O)c1, NCc1cccc(C(=[OH+])OCC(=O)O)c1, 864
ethynyl: C#Cc1cccc(C(=O)OCC(=O)O)c1, C#Cc1cccc(C(=[OH+])OCC(=O)O)c1, 853
tert-butyl: CC(C)(C)c1cccc(C(=O)OCC(=O)O)c1, CC(C)(C)c1cccc(C(=[OH+])OCC(=O)O)c1, 855
formyl: O=Cc1cccc(C(=O)OCC(=O)O)c1, O=Cc1cccc(C(=[OH+])OCC(=O)O)c1, 838
cyano: N#Cc1cccc(C(=O)OCC(=O)O)c1, N#Cc1cccc(C(=[OH+])OCC(=O)O)c1, 826
acetyl: CC(=O)c1cccc(C(=O)OCC(=O)O)c1, CC(=O)c1cccc(C(=[OH+])OCC(=O)O)c1, 852
methylthio: CSc1cccc(C(=O)OCC(=O)O)c1, CSc1cccc(C(=[OH+])OCC(=O)O)c1, 847
dimethylamino: CN(C)c1cccc(C(=O)OCC(=O)O)c1, CN(C)c1cccc(C(=[OH+])OCC(=O)O)c1, 880